Heats of reaction (computed, isolated molecules, 298.15 K, ±1.8 to 5 kJ/mol)

reaction	type	ΔH (kJ/mol)
CC(=O)Nc1nc(C(C)C)co1 + ClCl -> CC(=O)Nc1nc(C(C)CCl)co1 + Cl	chlorination of a saturated carbon	-120
CC(=O)Nc1nc(C(C)C)co1 + O -> CC(=O)O + CC(C)c1coc(N)n1	hydrolysis of the C(=O)-N bond	-5
CC(=O)Nc1nc(C(C)C)co1 + C -> CC + CCc1coc(NC(C)=O)n1	exchange of groups with methane	18
CC(=O)Nc1nc(C(C)C)co1 + O[N+](=O)[O-] -> CC(=O)Nc1nc(C(C)C)c([N+](=O)[O-])o1 + O	nitration of the aromatic ring with nitric acid	-101
COC1CC1(C[Si](C)(C)C)NCc1ccc(N)cn1 + ClCl -> COC1CC1(C[Si](C)(C)C)NCc1ncc(N)cc1Cl + Cl	chlorination of the aromatic ring	-117
COC1CC1(C[Si](C)(C)C)NCc1ccc(N)cn1 + O[N+](=O)[O-] -> COC1CC1(C[Si](C)(C)C)NCc1ncc(N)cc1[N+](=O)[O-] + O	nitration of the aromatic ring with nitric acid	-113
COC1CC1(C[Si](C)(C)C)NCc1ccc(N)cn1 + [H][H] -> COCC(C)(C[Si](C)(C)C)NCc1ccc(N)cn1	opening of the three-membered ring with hydrogen	-145
COC1CC1(C[Si](C)(C)C)NCc1ccc(N)cn1 + C -> COC1CC1(C)NCc1ccc(N)cn1 + C[Si](C)(C)C	exchange of groups with methane	9
COC(=O)COC(=O)c1cccc(NC(C)=O)c1 + ClCl -> COC(=O)COC(=O)c1cccc(NC(C)=O)c1Cl + Cl	chlorination of the aromatic ring	-102
COC(=O)COC(=O)c1cccc(NC(C)=O)c1 + C -> CCOC(=O)c1cccc(NC(C)=O)c1 + COC=O	exchange of groups with methane	23
COC(=O)COC(=O)c1cccc(NC(C)=O)c1 + O -> CC(=O)Nc1cccc(C(=O)OCC(=O)O)c1 + CO	hydrolysis of the C(=O)-O bond	22
COC(=O)COC(=O)c1cccc(NC(C)=O)c1 + O[N+](=O)[O-] -> COC(=O)COC(=O)c1cccc(NC(C)=O)c1[N+](=O)[O-] + O	nitration of the aromatic ring with nitric acid	-96
CSC1C=CCCC1CO -> C=C1CCC=CC1SC + O	loss of water	29
CSC1C=CCCC1CO + Cl -> CSC1CC(Cl)CCC1CO	addition of hydrogen chloride to the C=C bond	-65
CSC1C=CCCC1CO + Br -> CSC1C(Br)CCCC1CO	addition of hydrogen bromide to the C=C bond	-69
CSC1C=CCCC1CO + OO -> CS(=O)C1C=CCCC1CO + O	oxidation of the sulfur atom with hydrogen peroxide	-225
CC(=O)N=CS + ClCl -> O=C(CCl)N=CS + Cl	chlorination of a saturated carbon	-100
CC(=O)N=CS + [H][H] -> CC(=O)NCS	hydrogenation of the C=N bond	-129
CC(=O)N=CS + C -> CC + O=CN=CS	exchange of groups with methane	44
CC(C)(C)CN + ClCl -> CC(C)(CN)CCl + Cl	chlorination of a saturated carbon	-125
CC(C)(C)CN + C -> CC(C)C + CCN	exchange of groups with methane	21
CC(C)(C)CN + ClCl -> CC(C)(C)C(N)Cl + Cl	chlorination of a saturated carbon	-149
CC(C)(C)CN + C -> CC + CC(C)CN	exchange of groups with methane	22
CCC1OCCc2cnc(C(=O)OC)c(C(N)=O)c21 + C -> CC + COC(=O)c1ncc2c(c1C(N)=O)C(C)OCC2	exchange of groups with methane	12
CCC1OCCc2cnc(C(=O)OC)c(C(N)=O)c21 + O -> CCC1OCCc2cnc(C(=O)OC)c(C(=O)O)c21 + N	hydrolysis of the C(=O)-N bond	13
CCC1OCCc2cnc(C(=O)OC)c(C(N)=O)c21 + ClCl -> COC(=O)c1ncc2c(c1C(N)=O)C(CCCl)OCC2 + Cl	chlorination of a saturated carbon	-119
CCC1OCCc2cnc(C(=O)OC)c(C(N)=O)c21 + O -> CCC1OCCc2cnc(C(=O)O)c(C(N)=O)c21 + CO	hydrolysis of the C(=O)-O bond	15
O=CN1CCNCC1 + OO -> O=C(O)N1CCNCC1 + O	oxidation of the C(=O)-H group with hydrogen peroxide	-343
O=CN1CCNCC1 + ClCl -> O=CN1CCNC(Cl)C1 + Cl	chlorination of a saturated carbon	-144
O=CN1CCNCC1 + ClCl -> O=CN1CCNCC1Cl + Cl	chlorination of a saturated carbon	-135